**Calculated electron affinities of radicals (isolated molecules, 298.15 K, machine-learned potential, ±0.4 kcal/mol)**

radical	anion	electron affinity (kcal/mol)
[C-]#[N+]CNC([CH2])=O	[C-]#[N+]CNC([CH2-])=O	47.6
[C-]#[N+]COC([CH2])=O	[C-]#[N+]COC([CH2-])=O	54.1
[C-]#[N+]C[S]	[C-]#[N+]C[S-]	63.6
[C-]#[N+]C[N]C(C)=O	[C-]#[N+]C[N-]C(C)=O	78.5